**Computed enthalpies of homolysis of O=Cc1c[nH]c2cc(F)ccc12 (isolated molecules, 298.15 K, from a machine-learned potential, ±0.5 kcal/mol)**

bond	radicals formed	enthalpy of homolysis (kcal/mol)
C-H	O=[C]c1c[nH]c2cc(F)ccc12 + [H] (hydrogen atom)	90.2
N-H	O=CC1=C[N]c2cc(F)ccc21 + [H] (hydrogen atom)	93.9
C-C	[CH]=O (formyl radical) + Fc1ccc2[c]c[nH]c2c1	108.7
C-H	O=Cc1c[nH]c2cc(F)c[c]c12 + [H] (hydrogen atom)	115.0
C-H	O=Cc1c[nH]c2cc(F)[c]cc12 + [H] (hydrogen atom)	115.4
C-H	O=Cc1c[nH]c2[c]c(F)ccc12 + [H] (hydrogen atom)	116.4
C-H	O=Cc1[c][nH]c2cc(F)ccc12 + [H] (hydrogen atom)	119.7
C-F	O=Cc1c[nH]c2c[c]ccc12 + [F] (fluorine atom)	126.3